Computed positions (Å) and forces (kcal/mol/Å, ±0.2), a distorted molecule. Atoms in the order of the SMILES, hydrogens last

## N#C[C@H]1CC[C@@H](Cl)CC1

Energy above the relaxed shape: 8.0 kcal/mol

atom x y z Fx Fy Fz
N1 -0.545 -0.421 3.070 47.7 56.1 -91.8
C2 -0.070 0.176 2.130 -55.3 -58.7 104.5
C3 0.422 0.926 0.991 -0.6 -23.4 -16.8
C4 1.450 0.036 0.225 1.0 5.5 46.5
C5 0.863 -1.188 -0.386 -35.9 11.1 -23.6
C6 -0.287 -0.746 -1.323 4.1 -10.4 11.4
Cl7 -1.039 -2.185 -2.058 -1.3 -6.8 -4.6
C8 -1.375 0.026 -0.588 38.0 17.9 9.9
C9 -0.749 1.301 0.059 0.2 -25.8 7.9
H10 0.902 1.811 1.366 6.8 9.6 2.5
H11 1.883 0.665 -0.494 15.2 18.1 -29.3
H12 2.257 -0.258 0.903 -2.4 3.6 0.9
H13 0.418 -1.852 0.342 2.6 -5.5 8.3
H14 1.605 -1.711 -0.958 7.1 -8.9 -4.5
H15 0.105 -0.177 -2.158 1.7 4.5 -1.6
H16 -1.817 -0.623 0.162 -5.1 1.3 1.0
H17 -2.081 0.364 -1.305 -21.9 0.3 -10.9
H18 -1.511 1.838 0.623 1.5 3.6 -3.9
H19 -0.315 1.921 -0.714 -3.7 7.8 -6.0